Calculated conformers (isolated molecules, atoms numbered as in the SMILES, hydrogens last, machine-learned potential, ±0.4 kJ/mol)

O=C(/C=C\CO)OCc1ccc(Cl)cc1:

conformer  shape                                                                                                                    relative energy (kJ/mol)
1          O1-C2-C3-C4 -10°; C3-C4-C5-O6 65°; C4-C5-O6-H20 -71°; O1-C2-O7-C8 1°; C2-O7-C8-C9 84°; hydrogen bond O6-H···O1 1.95 Å    0.00
2          O1-C2-C3-C4 -10°; C3-C4-C5-O6 66°; C4-C5-O6-H20 -71°; O1-C2-O7-C8 -3°; C2-O7-C8-C9 -83°; hydrogen bond O6-H···O1 1.96 Å  0.36
3          O1-C2-C3-C4 13°; C3-C4-C5-O6 -68°; C4-C5-O6-H20 71°; O1-C2-O7-C8 0°; C2-O7-C8-C9 -177°; hydrogen bond O6-H···O1 1.97 Å   3.43
4          O1-C2-C3-C4 8°; C3-C4-C5-O6 -63°; C4-C5-O6-H20 71°; O1-C2-O7-C8 1°; C2-O7-C8-C9 180°; hydrogen bond O6-H···O1 1.94 Å     3.61
5          O1-C2-C3-C4 -6°; C3-C4-C5-O6 62°; C4-C5-O6-H20 -71°; O1-C2-O7-C8 1°; C2-O7-C8-C9 131°; hydrogen bond O6-H···O1 1.94 Å    6.53

CCOc1nnnn1C:

conformer  shape                              relative energy (kJ/mol)
1          C1-C2-O3-C4 180°; C2-O3-C4-N5 0°   0.00
2          C1-C2-O3-C4 -178°; C2-O3-C4-N5 0°  0.03
3          C1-C2-O3-C4 81°; C2-O3-C4-N5 3°    0.44

C#CN[C@@H]1CCN[C@@H](C(=O)OC)C1:

conformer  shape                                                                                           relative energy (kJ/mol)
1          C2-N3-C4-C5 -174°; N7-C8-C9-O10 -11°; C8-C9-O11-C12 177°; N3 on C4 equatorial; C9 on C8 axial   0.00
2          C2-N3-C4-C5 -62°; N7-C8-C9-O10 145°; C8-C9-O11-C12 -178°; N3 on C4 equatorial; C9 on C8 axial   1.85
3          C2-N3-C4-C5 63°; N7-C8-C9-O10 140°; C8-C9-O11-C12 -178°; N3 on C4 equatorial; C9 on C8 axial    2.20
4          C2-N3-C4-C5 62°; N7-C8-C9-O10 -17°; C8-C9-O11-C12 176°; N3 on C4 equatorial; C9 on C8 axial     2.33
5          C2-N3-C4-C5 -178°; N7-C8-C9-O10 134°; C8-C9-O11-C12 -180°; N3 on C4 axial; C9 on C8 equatorial  2.89